**Calculated bonds broken and formed (isolated molecules, 298.15 K, bond dissociation enthalpies in kcal/mol, machine-learned potential, ±0.5 kcal/mol)**

O=Cc1nnn[nH]1 + CCl → Cc1nnn[nH]1 + O=CCl: ΔH -9.7 kcal/mol
  broken: C-C in O=Cc1nnn[nH]1 104.8, C-Cl in CCl 83.6
  formed: C-C in Cc1nnn[nH]1 115.2, C-Cl in O=CCl 82.9